# Enthalpies of isomers, calculated (isolated molecules, 298.15 K)

## C7H15NO (±0.008 eV)

isomer	enthalpy above the lowest of these (eV)
CC[C@H]1C[C@H](CN)CO1	0.004
CC[C@H]1C[C@@H](CN)CO1	0.000

## C9H10BNO6 (±0.03 eV)

isomer	enthalpy above the lowest of these (eV)
O=C(Cc1ccc([N+](=O)[O-])cc1)OCB(O)O	0.249
O=C(CB(O)O)OCc1ccc([N+](=O)[O-])cc1	0.000

## C10H15NO (±0.01 eV)

isomer	enthalpy above the lowest of these (eV)
C#C[C@H]1CCCC[C@@H]1NC(C)=O	0.049
C#C[C@H]1CCCC[C@H]1NC(C)=O	0.000

## C16H23FSi (±0.012 eV)

isomer	enthalpy above the lowest of these (eV)
C=C[C@H](C[C@@H](C=C)[Si](C)(C)C)c1ccc(F)cc1	0.034
C=C[C@@H](C[C@@H](C=C)[Si](C)(C)C)c1ccc(F)cc1	0.000

## C9H16O2Si (±0.02 eV)

isomer	enthalpy above the lowest of these (eV)
C=C(CO/C=C/C=O)[Si](C)(C)C	1.196
C#CC[C@H](OC(C)=O)[Si](C)(C)C	1.029
C=C(/C=C/[Si](C)(C)C)C(=O)OC	0.407
C=C(/C=C/C(=O)OC)[Si](C)(C)C	0.305
CC(=O)CCC(=C=O)[Si](C)(C)C	0.000

## C6H10O2 (±0.008 eV)

isomer	enthalpy above the lowest of these (eV)
O=CC/C=C\CCO	0.011
O=CC/C=C/CCO	0.000

## C4H4ClNO2 (±0.016 eV)

isomer	enthalpy above the lowest of these (eV)
O=[N+]([O-])CC#CCCl	4.759
COc1cnoc1Cl	2.637
O=CCC(=O)/N=C/Cl	0.958
N#CCC(=O)[C@H](O)Cl	0.635
N#C[C@H](Cl)CC(=O)O	0.000

## C7H8O2 (±0.008 eV)

isomer	enthalpy above the lowest of these (eV)
C/C(O)=C\c1ccco1	0.212
C/C(O)=C/c1ccco1	0.000